**Conformers of N#CCCCCCO (calculated, isolated molecules, atoms numbered as in the SMILES, hydrogens last, ±0.1 kcal/mol)**

| conformer | shape | ΔE (kcal/mol) |
| --- | --- | --- |
| 1 | C2-C3-C4-C5 -63°; C3-C4-C5-C6 180°; C4-C5-C6-C7 178°; C5-C6-C7-O8 -63°; C6-C7-O8-H19 179° | 0.00 |
| 2 | C2-C3-C4-C5 55°; C3-C4-C5-C6 57°; C4-C5-C6-C7 60°; C5-C6-C7-O8 -76°; C6-C7-O8-H19 -176° | 0.13 |
| 3 | C2-C3-C4-C5 -76°; C3-C4-C5-C6 66°; C4-C5-C6-C7 66°; C5-C6-C7-O8 -66°; C6-C7-O8-H19 -60° | 0.19 |
| 4 | C2-C3-C4-C5 -56°; C3-C4-C5-C6 -59°; C4-C5-C6-C7 -174°; C5-C6-C7-O8 64°; C6-C7-O8-H19 -178° | 0.30 |
| 5 | C2-C3-C4-C5 180°; C3-C4-C5-C6 -176°; C4-C5-C6-C7 -61°; C5-C6-C7-O8 -56°; C6-C7-O8-H19 -177° | 0.51 |